**Electron affinities of radicals (calculated, isolated molecules, 298.15 K, from a machine-learned potential, ±0.6 kcal/mol)**

{"radical": "N#CCCCC[NH]", "anion": "N#CCCCC[NH-]", "electron_affinity_kcal_per_mol": 27.1}
{"radical": "N#C[CH]CCCN", "anion": "N#C[CH-]CCCN", "electron_affinity_kcal_per_mol": 34.7}
{"radical": "O=C[C]1CCC(Br)CC1", "anion": "O=C[C-]1CCC(Br)CC1", "electron_affinity_kcal_per_mol": 44.3}
{"radical": "CS(=O)(=O)C1CCC([CH]C#N)C1=O", "anion": "CS(=O)(=O)C1CCC([CH-]C#N)C1=O", "electron_affinity_kcal_per_mol": 47.3}
{"radical": "[CH2]S(=O)(=O)C1CCC(CC#N)C1=O", "anion": "[CH2-]S(=O)(=O)C1CCC(CC#N)C1=O", "electron_affinity_kcal_per_mol": 63.0}
{"radical": "CS(=O)(=O)C1CC[C](CC#N)C1=O", "anion": "CS(=O)(=O)C1CC[C-](CC#N)C1=O", "electron_affinity_kcal_per_mol": 65.4}
{"radical": "CS(=O)(=O)[C]1CCC(CC#N)C1=O", "anion": "CS(=O)(=O)[C-]1CCC(CC#N)C1=O", "electron_affinity_kcal_per_mol": 77.4}
{"radical": "[O]C(=O)C1(Oc2cccc(Cl)n2)CCCC2COCCC21", "anion": "O=C([O-])C1(Oc2cccc(Cl)n2)CCCC2COCCC21", "electron_affinity_kcal_per_mol": 90.0}